Bond lengths and angles (calculated, isolated molecules, atoms numbered as in the SMILES, hydrogens last)

**C1CCC[C@H]2N[C@H]2CC1**

bond,length (Å)
C1-C2,1.538
C2-C3,1.531
C3-C4,1.528
C4-C5,1.505
C5-N6,1.475
N6-C7,1.473
C7-C8,1.500
C8-C9,1.527
C9-C1,1.529
C7-C5,1.480

angle,value (degrees)
C2-C1-C9,115.3
C1-C2-C3,115.9
C2-C3-C4,116.0
C3-C4-C5,114.5
C4-C5-N6,116.2
C4-C5-C7,123.2
N6-C5-C7,59.8
C5-N6-C7,60.3
N6-C7-C8,117.4
N6-C7-C5,59.9
C8-C7-C5,121.8
C7-C8-C9,111.7
C8-C9-C1,114.7

**C1CCC[C@@H]2NCC[C@@H]2CC1**

bond,length (Å)
C1-C2,1.535
C2-C3,1.525
C3-C4,1.523
C4-C5,1.520
C5-N6,1.470
N6-C7,1.461
C7-C8,1.526
C8-C9,1.546
C9-C10,1.533
C10-C11,1.528
C11-C1,1.527
C9-C5,1.571

angle,value (degrees)
C2-C1-C11,115.1
C1-C2-C3,113.8
C2-C3-C4,114.8
C3-C4-C5,113.8
C4-C5-N6,110.2
C4-C5-C9,118.6
N6-C5-C9,106.9
C5-N6-C7,104.1
N6-C7-C8,105.1
C7-C8-C9,104.7
C8-C9-C10,110.4
C8-C9-C5,103.1
C10-C9-C5,118.2
C9-C10-C11,117.1

**C1CCC[C@@H]2NCC[C@H]2CC1**

bond,length (Å)
C1-C2,1.537
C2-C3,1.533
C3-C4,1.529
C4-C5,1.520
C5-N6,1.474
N6-C7,1.463
C7-C8,1.529
C8-C9,1.538
C9-C10,1.530
C10-C11,1.530
C11-C1,1.532
C9-C5,1.553

angle,value (degrees)
C2-C1-C11,117.1
C1-C2-C3,117.2
C2-C3-C4,117.1
C3-C4-C5,116.1
C4-C5-N6,110.7
C4-C5-C9,114.7
N6-C5-C9,107.7
C5-N6-C7,105.0
N6-C7-C8,105.1
C7-C8-C9,102.7
C8-C9-C10,111.1
C8-C9-C5,103.9
C10-C9-C5,112.5
C9-C10-C11,117.0

**C1CCC[C@@H]2NCCC[C@H]2CC1**

bond,length (Å)
C1-C2,1.530
C2-C3,1.533
C3-C4,1.537
C4-C5,1.529
C5-N6,1.467
N6-C7,1.459
C7-C8,1.518
C8-C9,1.524
C9-C10,1.529
C10-C11,1.531
C11-C12,1.537
C12-C1,1.530
C10-C5,1.534

angle,value (degrees)
C2-C1-C12,116.1
C1-C2-C3,116.8
C2-C3-C4,117.2
C3-C4-C5,117.1
C4-C5-N6,109.1
C4-C5-C10,115.1
N6-C5-C10,107.1
C5-N6-C7,111.8
N6-C7-C8,109.5
C7-C8-C9,110.2
C8-C9-C10,111.1
C9-C10-C11,111.5
C9-C10-C5,109.0
C11-C10-C5,114.9

**C1CCC[C@@H]2NCCCC[C@@H]2CC1**

bond,length (Å)
C1-C2,1.525
C2-C3,1.529
C3-C4,1.541
C4-C5,1.531
C5-N6,1.463
N6-C7,1.460
C7-C8,1.525
C8-C9,1.525
C9-C10,1.529
C10-C11,1.536
C11-C12,1.534
C12-C13,1.544
C13-C1,1.529
C11-C5,1.537

angle,value (degrees)
C2-C1-C13,115.4
C1-C2-C3,115.8
C2-C3-C4,115.0
C3-C4-C5,117.0
C4-C5-N6,106.2
C4-C5-C11,116.0
N6-C5-C11,110.0
C5-N6-C7,118.1
N6-C7-C8,110.9
C7-C8-C9,114.9
C8-C9-C10,115.0
C9-C10-C11,112.5
C10-C11-C12,112.1
C10-C11-C5,113.7

**C1CCC[C@@H]2NCCCC[C@H]2CC1**

bond,length (Å)
C1-C2,1.524
C2-C3,1.533
C3-C4,1.538
C4-C5,1.534
C5-N6,1.467
N6-C7,1.462
C7-C8,1.521
C8-C9,1.528
C9-C10,1.531
C10-C11,1.535
C11-C12,1.542
C12-C13,1.532
C13-C1,1.526
C11-C5,1.538

angle,value (degrees)
C2-C1-C13,116.8
C1-C2-C3,117.5
C2-C3-C4,116.6
C3-C4-C5,116.4
C4-C5-N6,109.1
C4-C5-C11,114.6
N6-C5-C11,110.9
C5-N6-C7,113.0
N6-C7-C8,113.2
C7-C8-C9,114.9
C8-C9-C10,112.1
C9-C10-C11,115.7
C10-C11-C12,111.6
C10-C11-C5,112.5